Electron affinities of radicals, computed (isolated molecules, 298.15 K, ±0.03 eV)

radical: anion, electron affinity (eV)
C[CH]C(=O)c1cccc(S(C)(=O)=O)c1: C[CH-]C(=O)c1cccc(S(C)(=O)=O)c1, 2.277
[CH2]S(=O)(=O)c1cccc(C(=O)CC)c1: [CH2-]S(=O)(=O)c1cccc(C(=O)CC)c1, 2.597
C[CH]C(=O)c1cccc(S)c1: C[CH-]C(=O)c1cccc(S)c1, 2.037
CCC(=O)c1cccc([S])c1: CCC(=O)c1cccc([S-])c1, 2.647
C[CH]C(=O)c1cccc(SC)c1: C[CH-]C(=O)c1cccc(SC)c1, 1.993
CC[CH]C(=O)c1cccc(C#N)c1: CC[CH-]C(=O)c1cccc(C#N)c1, 2.387
CC[CH]C(=O)c1cccc(C(=O)O)c1: CC[CH-]C(=O)c1cccc(C(=O)O)c1, 2.187
CCCC(=O)c1cccc(C([O])=O)c1: CCCC(=O)c1cccc(C(=O)[O-])c1, 3.871
CC[CH]C(=O)c1cccc(C(F)(F)F)c1: CC[CH-]C(=O)c1cccc(C(F)(F)F)c1, 2.265